Bond lengths and angles, computed (isolated molecules, atoms numbered as in the SMILES, hydrogens last):

OC[C@@]1(Oc2n[nH]c(B(O)O)n2)CC[C@H]1C[C@H](O)c1cncnn1

bond	length (Å)
O1-C2	1.423
C2-C3	1.517
C3-O4	1.433
O4-C5	1.339
C5:N6	1.325
N6:N7	1.353
N7:C8	1.341
C8-B9	1.567
B9-O10	1.344
B9-O11	1.364
C8:N12	1.336
C3-C13	1.536
C13-C14	1.544
C14-C15	1.548
C15-C16	1.519
C16-C17	1.525
C17-O18	1.421
C17-C19	1.506
C19:C20	1.402
C20:N21	1.321
N21:C22	1.339
C22:N23	1.325
N23:N24	1.334
C15-C3	1.556
N24:C19	1.326
N12:C5	1.350
O1-H25	0.958
C2-H26	1.092
C2-H27	1.093
N7-H28	1.004
O10-H29	0.973
O11-H30	0.960
C13-H31	1.087
C13-H32	1.088
C14-H33	1.088
C14-H34	1.087
C15-H35	1.093
C16-H36	1.093
C16-H37	1.089
C17-H38	1.095
O18-H39	0.959
C20-H40	1.080
C22-H41	1.080

angle	value (degrees)
O1-C2-C3	108.5
C2-C3-O4	108.0
C2-C3-C13	114.4
C2-C3-C15	117.1
O4-C3-C13	109.8
O4-C3-C15	117.2
C13-C3-C15	89.2
C3-O4-C5	118.2
O4-C5-N6	119.7
O4-C5-N12	124.6
N6-C5-N12	115.6
C5-N6-N7	100.9
N6-N7-C8	111.9
N7-C8-B9	125.4

O=C([C@@H](O)c1cccc2onnc12)[C@@]1(C(F)F)CC[C@@H](CO)CN1

bond	length (Å)
O1=C2	1.211
C2-C3	1.530
C3-O4	1.402
C3-C5	1.511
C5:C6	1.385
C6:C7	1.408
C7:C8	1.385
C8:C9	1.392
C9:O10	1.336
O10:N11	1.464
N11:N12	1.243
N12:C13	1.388
C2-C14	1.539
C14-C15	1.530
C15-F16	1.358
C15-F17	1.362
C14-C18	1.541
C18-C19	1.524
C19-C20	1.542
C20-C21	1.523
C21-O22	1.421
C20-C23	1.532
C23-N24	1.472
C13:C5	1.398
N24-C14	1.460
C13:C9	1.385
C3-H25	1.093
O4-H26	0.968
C6-H27	1.082
C7-H28	1.081
C8-H29	1.079
C15-H30	1.087
C18-H31	1.088
C18-H32	1.090
C19-H33	1.089
C19-H34	1.092
C20-H35	1.092
C21-H36	1.095
C21-H37	1.091
O22-H38	0.969
C23-H39	1.091
C23-H40	1.092
N24-H41	1.012

angle	value (degrees)
O1-C2-C3	118.9
O1-C2-C14	118.9
C3-C2-C14	122.1
C2-C3-O4	108.8
C2-C3-C5	112.2
O4-C3-C5	110.5
C3-C5-C6	122.4
C3-C5-C13	121.9
C6-C5-C13	115.6
C5-C6-C7	121.7
C6-C7-C8	122.4
C7-C8-C9	115.5
C8-C9-O10	129.0
C8-C9-C13	122.3

O=C([C@@H](O)c1cccc2onnc12)[C@@]1(C(F)F)CC[C@H](CO)CN1

bond	length (Å)
O1=C2	1.210
C2-C3	1.529
C3-O4	1.401
C3-C5	1.513
C5:C6	1.384
C6:C7	1.408
C7:C8	1.385
C8:C9	1.392
C9:O10	1.336
O10:N11	1.463
N11:N12	1.243
N12:C13	1.388
C2-C14	1.538
C14-C15	1.528
C15-F16	1.357
C15-F17	1.363
C14-C18	1.538
C18-C19	1.524
C19-C20	1.541
C20-C21	1.520
C21-O22	1.419
C20-C23	1.529
C23-N24	1.460
C13:C5	1.398
N24-C14	1.454
C13:C9	1.385
C3-H25	1.091
O4-H26	0.968
C6-H27	1.081
C7-H28	1.081
C8-H29	1.078
C15-H30	1.088
C18-H31	1.090
C18-H32	1.088
C19-H33	1.091
C19-H34	1.092
C20-H35	1.091
C21-H36	1.089
C21-H37	1.097
O22-H38	0.958
C23-H39	1.089
C23-H40	1.099
N24-H41	1.011

angle	value (degrees)
O1-C2-C3	119.3
O1-C2-C14	119.9
C3-C2-C14	120.7
C2-C3-O4	109.1
C2-C3-C5	111.1
O4-C3-C5	111.1
C3-C5-C6	122.8
C3-C5-C13	121.7
C6-C5-C13	115.5
C5-C6-C7	121.9
C6-C7-C8	122.4
C7-C8-C9	115.5
C8-C9-O10	128.9
C8-C9-C13	122.3

CN(C)C/C=C/C(F)F

bond	length (Å)
C1-N2	1.453
N2-C3	1.452
N2-C4	1.455
C4-C5	1.494
C5=C6	1.330
C6-C7	1.484
C7-F8	1.363
C7-F9	1.363
C1-H10	1.088
C1-H11	1.088
C1-H12	1.102
C3-H13	1.088
C3-H14	1.089
C3-H15	1.101
C4-H16	1.092
C4-H17	1.103
C5-H18	1.085
C6-H19	1.083
C7-H20	1.089

angle	value (degrees)
C1-N2-C3	110.1
C1-N2-C4	110.9
C3-N2-C4	110.2
N2-C4-C5	111.6
C4-C5-C6	124.5
C5-C6-C7	121.8
C6-C7-F8	110.4
C6-C7-F9	110.3
F8-C7-F9	106.2